Calculated conformers (isolated molecules, atoms numbered as in the SMILES, hydrogens last, ±0.1 kcal/mol)

C=C[C@@H](OC(C)=O)S/C=C\[C@@H]1CO1:

| conformer | shape | energy above the lowest (kcal/mol) |
| --- | --- | --- |
| 1 | C1-C2-C3-O4 -5°; C2-C3-O4-C5 -158°; C3-O4-C5-C6 -177°; C2-C3-S8-C9 135°; C3-S8-C9-C10 -150° | 0.00 |
| 2 | C1-C2-C3-O4 127°; C2-C3-O4-C5 -136°; C3-O4-C5-C6 -179°; C2-C3-S8-C9 173°; C3-S8-C9-C10 156° | 1.17 |
| 3 | C1-C2-C3-O4 -4°; C2-C3-O4-C5 -138°; C3-O4-C5-C6 -176°; C2-C3-S8-C9 166°; C3-S8-C9-C10 150° | 1.49 |
| 4 | C1-C2-C3-O4 124°; C2-C3-O4-C5 -150°; C3-O4-C5-C6 -175°; C2-C3-S8-C9 -59°; C3-S8-C9-C10 148° | 1.53 |
| 5 | C1-C2-C3-O4 114°; C2-C3-O4-C5 -93°; C3-O4-C5-C6 177°; C2-C3-S8-C9 -62°; C3-S8-C9-C10 155° | 3.21 |

C=C[C@@H](OC(C)=O)S/C=C\[C@H]1CO1:

| conformer | shape | energy above the lowest (kcal/mol) |
| --- | --- | --- |
| 1 | C1-C2-C3-O4 -2°; C2-C3-O4-C5 -137°; C3-O4-C5-C6 -173°; C2-C3-S8-C9 174°; C3-S8-C9-C10 105° | 0.00 |
| 2 | C1-C2-C3-O4 -3°; C2-C3-O4-C5 -140°; C3-O4-C5-C6 -176°; C2-C3-S8-C9 166°; C3-S8-C9-C10 145° | 0.20 |
| 3 | C1-C2-C3-O4 -1°; C2-C3-O4-C5 -154°; C3-O4-C5-C6 -176°; C2-C3-S8-C9 -52°; C3-S8-C9-C10 156° | 0.29 |

N[C@@H]1C[C@@H](F)CCN[C@H]1CC=O:

| conformer | shape | energy above the lowest (kcal/mol) |
| --- | --- | --- |
| 1 | H13-N1-C2-C3 54°; N8-C9-C10-C11 -70°; C9-C10-C11-O12 89° | 0.00 |
| 2 | H13-N1-C2-C3 -62°; N8-C9-C10-C11 59°; C9-C10-C11-O12 4° | 0.41 |
| 3 | H13-N1-C2-C3 -55°; N8-C9-C10-C11 -171°; C9-C10-C11-O12 4° | 1.14 |
| 4 | H13-N1-C2-C3 -65°; N8-C9-C10-C11 60°; C9-C10-C11-O12 -1°; hydrogen bond N8-H···O12 2.28 Å | 2.17 |
| 5 | H13-N1-C2-C3 -53°; N8-C9-C10-C11 -146°; C9-C10-C11-O12 22° | 2.25 |

N[C@@H]1C[C@H](F)CCN[C@H]1CC=O:

| conformer | shape | energy above the lowest (kcal/mol) |
| --- | --- | --- |
| 1 | H13-N1-C2-C3 56°; N8-C9-C10-C11 -167°; C9-C10-C11-O12 48° | 0.00 |
| 2 | H13-N1-C2-C3 -35°; N8-C9-C10-C11 -66°; C9-C10-C11-O12 96° | 0.14 |
| 3 | H13-N1-C2-C3 -63°; N8-C9-C10-C11 64°; C9-C10-C11-O12 -6° | 0.59 |
| 4 | H13-N1-C2-C3 -66°; N8-C9-C10-C11 69°; C9-C10-C11-O12 7° | 1.25 |
| 5 | H13-N1-C2-C3 -156°; N8-C9-C10-C11 -162°; C9-C10-C11-O12 -136° | 1.61 |

COC(=O)CC(=O)N(C)C:

| conformer | shape | energy above the lowest (kcal/mol) |
| --- | --- | --- |
| 1 | C1-O2-C3-O4 0°; O2-C3-C5-C6 -164°; C3-C5-C6-O7 103°; C5-C6-N8-C9 14° | 0.00 |
| 2 | C1-O2-C3-O4 -2°; O2-C3-C5-C6 -93°; C3-C5-C6-O7 98°; C5-C6-N8-C9 -176° | 0.50 |
| 3 | C1-O2-C3-O4 0°; O2-C3-C5-C6 -53°; C3-C5-C6-O7 113°; C5-C6-N8-C9 177° | 0.57 |
| 4 | C1-O2-C3-O4 -6°; O2-C3-C5-C6 -84°; C3-C5-C6-O7 0°; C5-C6-N8-C9 11° | 0.88 |

CC(=O)Nc1cccc(C(=O)NCC(C)(C)C)c1:

| conformer | shape | energy above the lowest (kcal/mol) |
| --- | --- | --- |
| 1 | C1-C2-N4-C5 -180°; C2-N4-C5-C6 172°; C8-C9-C10-O11 16°; C9-C10-N12-C13 180°; C10-N12-C13-C14 100° | 0.00 |
| 2 | C1-C2-N4-C5 -179°; C2-N4-C5-C6 -173°; C8-C9-C10-O11 -18°; C9-C10-N12-C13 -178°; C10-N12-C13-C14 100° | 0.10 |
| 3 | C1-C2-N4-C5 -177°; C2-N4-C5-C6 -4°; C8-C9-C10-O11 -159°; C9-C10-N12-C13 180°; C10-N12-C13-C14 103° | 0.24 |
| 4 | C1-C2-N4-C5 177°; C2-N4-C5-C6 3°; C8-C9-C10-O11 158°; C9-C10-N12-C13 -178°; C10-N12-C13-C14 99° | 0.31 |
| 5 | C1-C2-N4-C5 -177°; C2-N4-C5-C6 -2°; C8-C9-C10-O11 158°; C9-C10-N12-C13 -180°; C10-N12-C13-C14 100° | 0.32 |